## Enthalpies of isomers of C10H12F2S2 (computed, isolated molecules, 298.15 K, ±0.6 kcal/mol)

| isomer | enthalpy above the lowest of these (kcal/mol) |
| --- | --- |
| FC(F)CSSCCc1ccccc1 | 3.0 |
| Cc1ccc(CSSCC(F)F)cc1 | 0.0 |